## Reaction energies (computed, isolated molecules, 298.15 K, ±1 kcal/mol)

reaction,type,ΔH (kcal/mol)
c1ccc2c(CNC3CCCC3)cccc2c1 + chlorine (ClCl) ⇌ Clc1ccc2ccccc2c1CNC1CCCC1 + hydrogen chloride (Cl),chlorination of the aromatic ring,-30.0